Computed effects of one substituent (isolated molecules, 298.15 K, ±0.6 kcal/mol)

Bond dissociation enthalpy

substituent: molecule, product, bond dissociation enthalpy (kcal/mol)
- vinyl: C=Cc1ccc(-c2ccc(N)cc2)cc1, C=Cc1[c]cc(-c2ccc(N)cc2)cc1 + [H], 112.0
- 2-thienyl: Nc1ccc(-c2ccc(-c3cccs3)cc2)cc1, Nc1ccc(-c2c[c]c(-c3cccs3)cc2)cc1 + [H], 112.4
- H: Nc1ccc(-c2ccccc2)cc1, Nc1ccc(-c2c[c]ccc2)cc1 + [H], 112.4
- 2-furyl: Nc1ccc(-c2ccc(-c3ccco3)cc2)cc1, Nc1ccc(-c2c[c]c(-c3ccco3)cc2)cc1 + [H], 112.6
- methylthio: CSc1ccc(-c2ccc(N)cc2)cc1, CSc1[c]cc(-c2ccc(N)cc2)cc1 + [H], 113.1
- trifluoromethoxy: Nc1ccc(-c2ccc(OC(F)(F)F)cc2)cc1, Nc1ccc(-c2c[c]c(OC(F)(F)F)cc2)cc1 + [H], 114.3

- dimethylamino: CN(C)c1ccc2c(CN)c[nH]c2c1, CN(C)c1c[c]c2c(CN)c[nH]c2c1 + [H], 112.2
- tert-butyl: CC(C)(C)c1ccc2c(CN)c[nH]c2c1, CC(C)(C)c1c[c]c2c(CN)c[nH]c2c1 + [H], 112.2
- isopropyl: CC(C)c1ccc2c(CN)c[nH]c2c1, CC(C)c1c[c]c2c(CN)c[nH]c2c1 + [H], 112.3
- cyclopropyl: NCc1c[nH]c2cc(C3CC3)ccc12, NCc1c[nH]c2cc(C3CC3)c[c]c12 + [H], 112.3
- benzyl: NCc1c[nH]c2cc(Cc3ccccc3)ccc12, NCc1c[nH]c2cc(Cc3ccccc3)c[c]c12 + [H], 112.4
- methyl: Cc1ccc2c(CN)c[nH]c2c1, Cc1c[c]c2c(CN)c[nH]c2c1 + [H], 112.4
- ethyl: CCc1ccc2c(CN)c[nH]c2c1, CCc1c[c]c2c(CN)c[nH]c2c1 + [H], 112.4
- aminomethyl: NCc1ccc2c(CN)c[nH]c2c1, NCc1c[c]c2c(CN)c[nH]c2c1 + [H], 112.4
- amino: NCc1c[nH]c2cc(N)ccc12, NCc1c[nH]c2cc(N)c[c]c12 + [H], 112.5
- vinyl: C=Cc1ccc2c(CN)c[nH]c2c1, C=Cc1c[c]c2c(CN)c[nH]c2c1 + [H], 112.5
- phenyl: NCc1c[nH]c2cc(-c3ccccc3)ccc12, NCc1c[nH]c2cc(-c3ccccc3)c[c]c12 + [H], 112.5
- hydroxymethyl: NCc1c[nH]c2cc(CO)ccc12, NCc1c[nH]c2cc(CO)c[c]c12 + [H], 112.5
- H: NCc1c[nH]c2ccccc12, NCc1c[nH]c2ccc[c]c12 + [H], 112.5
- mercapto: NCc1c[nH]c2cc(S)ccc12, NCc1c[nH]c2cc(S)c[c]c12 + [H], 112.5
- methylthio: CSc1ccc2c(CN)c[nH]c2c1, CSc1c[c]c2c(CN)c[nH]c2c1 + [H], 112.5
- methoxy: COc1ccc2c(CN)c[nH]c2c1, COc1c[c]c2c(CN)c[nH]c2c1 + [H], 112.5
- hydroxy: NCc1c[nH]c2cc(O)ccc12, NCc1c[nH]c2cc(O)c[c]c12 + [H], 112.7
- carbamoyl: NCc1c[nH]c2cc(C(N)=O)ccc12, NCc1c[nH]c2cc(C(N)=O)c[c]c12 + [H], 112.8
- chloro: NCc1c[nH]c2cc(Cl)ccc12, NCc1c[nH]c2cc(Cl)c[c]c12 + [H], 112.8
- acetamido: CC(=O)Nc1ccc2c(CN)c[nH]c2c1, CC(=O)Nc1c[c]c2c(CN)c[nH]c2c1 + [H], 112.8
- methoxycarbonyl: COC(=O)c1ccc2c(CN)c[nH]c2c1, COC(=O)c1c[c]c2c(CN)c[nH]c2c1 + [H], 112.8
- ethynyl: C#Cc1ccc2c(CN)c[nH]c2c1, C#Cc1c[c]c2c(CN)c[nH]c2c1 + [H], 112.8
- carboxy: NCc1c[nH]c2cc(C(=O)O)ccc12, NCc1c[nH]c2cc(C(=O)O)c[c]c12 + [H], 112.9
- fluoro: NCc1c[nH]c2cc(F)ccc12, NCc1c[nH]c2cc(F)c[c]c12 + [H], 112.9
- bromo: NCc1c[nH]c2cc(Br)ccc12, NCc1c[nH]c2cc(Br)c[c]c12 + [H], 112.9
- acetyl: CC(=O)c1ccc2c(CN)c[nH]c2c1, CC(=O)c1c[c]c2c(CN)c[nH]c2c1 + [H], 112.9
- acetoxy: CC(=O)Oc1ccc2c(CN)c[nH]c2c1, CC(=O)Oc1c[c]c2c(CN)c[nH]c2c1 + [H], 113.0
- trifluoromethyl: NCc1c[nH]c2cc(C(F)(F)F)ccc12, NCc1c[nH]c2cc(C(F)(F)F)c[c]c12 + [H], 113.1
- formyl: NCc1c[nH]c2cc(C=O)ccc12, NCc1c[nH]c2cc(C=O)c[c]c12 + [H], 113.2
- methylsulfonyl: CS(=O)(=O)c1ccc2c(CN)c[nH]c2c1, CS(=O)(=O)c1c[c]c2c(CN)c[nH]c2c1 + [H], 113.4
- cyano: N#Cc1ccc2c(CN)c[nH]c2c1, N#Cc1c[c]c2c(CN)c[nH]c2c1 + [H], 113.6
- nitro: NCc1c[nH]c2cc([N+](=O)[O-])ccc12, NCc1c[nH]c2cc([N+](=O)[O-])c[c]c12 + [H], 113.8

Deprotonation enthalpy

substituent: molecule, product, deprotonation enthalpy (kcal/mol)
- nitro: CC(=O)NCNS(=O)(=O)C[N+](=O)[O-], CC(=O)NCNS(=O)(=O)[CH-][N+](=O)[O-], 321.6
- formyl: CC(=O)NCNS(=O)(=O)CC=O, CC(=O)NCNS(=O)(=O)[CH-]C=O, 328.3
- methylsulfonyl: CC(=O)NCNS(=O)(=O)CS(C)(=O)=O, CC(=O)NCNS(=O)(=O)[CH-]S(C)(=O)=O, 329.2
- carboxy: CC(=O)NCNS(=O)(=O)CC(=O)O, CC(=O)NCNS(=O)(=O)[CH-]C(=O)O, 329.8
- cyano: CC(=O)NCNS(=O)(=O)CC#N, CC(=O)NCNS(=O)(=O)[CH-]C#N, 330.7
- acetyl: CC(=O)CS(=O)(=O)NCNC(C)=O, CC(=O)[CH-]S(=O)(=O)NCNC(C)=O, 333.7
- methoxycarbonyl: COC(=O)CS(=O)(=O)NCNC(C)=O, COC(=O)[CH-]S(=O)(=O)NCNC(C)=O, 335.1
- carbamoyl: CC(=O)NCNS(=O)(=O)CC(N)=O, CC(=O)NCNS(=O)(=O)[CH-]C(N)=O, 338.8
- trifluoromethyl: CC(=O)NCNS(=O)(=O)CC(F)(F)F, CC(=O)NCNS(=O)(=O)[CH-]C(F)(F)F, 340.7
- ethynyl: C#CCS(=O)(=O)NCNC(C)=O, C#C[CH-]S(=O)(=O)NCNC(C)=O, 344.3
- phenyl: CC(=O)NCNS(=O)(=O)Cc1ccccc1, CC(=O)NCNS(=O)(=O)[CH-]c1ccccc1, 347.5
- vinyl: C=CCS(=O)(=O)NCNC(C)=O, C=C[CH-]S(=O)(=O)NCNC(C)=O, 348.0
- methylthio: CSCS(=O)(=O)NCNC(C)=O, CS[CH-]S(=O)(=O)NCNC(C)=O, 348.4
- mercapto: CC(=O)NCNS(=O)(=O)CS, CC(=O)NCNS(=O)(=O)[CH-]S, 349.5
- bromo: CC(=O)NCNS(=O)(=O)CBr, CC(=O)NCNS(=O)(=O)[CH-]Br, 351.2
- chloro: CC(=O)NCNS(=O)(=O)CCl, CC(=O)NCNS(=O)(=O)[CH-]Cl, 353.6
- acetamido: CC(=O)NCNS(=O)(=O)CNC(C)=O, CC(=O)N[CH-]S(=O)(=O)NCNC(C)=O, 353.8
- hydroxymethyl: CC(=O)NCNS(=O)(=O)CCO, CC(=O)NCNS(=O)(=O)[CH-]CO, 354.3
- acetoxy: CC(=O)NCNS(=O)(=O)COC(C)=O, CC(=O)NCNS(=O)(=O)[CH-]OC(C)=O, 357.4
- aminomethyl: CC(=O)NCNS(=O)(=O)CCN, CC(=O)NCNS(=O)(=O)[CH-]CN, 357.4
- dimethylamino: CC(=O)NCNS(=O)(=O)CN(C)C, CC(=O)NCNS(=O)(=O)[CH-]N(C)C, 359.5
- fluoro: CC(=O)NCNS(=O)(=O)CF, CC(=O)NCNS(=O)(=O)[CH-]F, 359.5
- benzyl: CC(=O)NCNS(=O)(=O)CCc1ccccc1, CC(=O)NCNS(=O)(=O)[CH-]Cc1ccccc1, 359.5
- tert-butyl: CC(=O)NCNS(=O)(=O)CC(C)(C)C, CC(=O)NCNS(=O)(=O)[CH-]C(C)(C)C, 359.6
- methoxy: COCS(=O)(=O)NCNC(C)=O, CO[CH-]S(=O)(=O)NCNC(C)=O, 359.7
- isopropyl: CC(=O)NCNS(=O)(=O)CC(C)C, CC(=O)NCNS(=O)(=O)[CH-]C(C)C, 359.7
- H: CC(=O)NCNS(C)(=O)=O, [CH2-]S(=O)(=O)NCNC(C)=O, 360.0
- cyclopropyl: CC(=O)NCNS(=O)(=O)CC1CC1, CC(=O)NCNS(=O)(=O)[CH-]C1CC1, 361.5
- methyl: CCS(=O)(=O)NCNC(C)=O, C[CH-]S(=O)(=O)NCNC(C)=O, 362.3
- hydroxy: CC(=O)NCNS(=O)(=O)CO, CC(=O)NCNS(=O)(=O)[CH-]O, 362.5
- amino: CC(=O)NCNS(=O)(=O)CN, CC(=O)NCNS(=O)(=O)[CH-]N, 363.4